Deprotonation enthalpies of FC1CCN(S)C1, computed (gas phase, 298.15 K, ±1.8 kJ/mol):

ion formed: atom; deprotonation enthalpy (kJ/mol)
- FC1CCN([S-])C1: S; 1463.5